Electron affinities of radicals, calculated (isolated molecules, 298.15 K, from a machine-learned potential, ±2 kJ/mol)

| radical | anion | electron affinity (kJ/mol) |
| --- | --- | --- |
| CC([CH]S(C)(=O)=O)CF | CC([CH-]S(C)(=O)=O)CF | 225 |
| [CH2]S(=O)(=O)CC(C)CF | [CH2-]S(=O)(=O)CC(C)CF | 233 |